## Conformers, computed (isolated molecules, atoms numbered as in the SMILES, hydrogens last, machine-learned potential, ±0.004 eV)

### CC(=O)N/C=C/N(C)Cc1ccc(Cl)cc1

conformer: shape | relative energy (eV)
1: C1-C2-N4-C5 178°; C2-N4-C5-C6 35°; C5-C6-N7-C8 5°; C6-N7-C9-C10 -76°; N7-C9-C10-C11 -106° | 0.000
2: C1-C2-N4-C5 -180°; C2-N4-C5-C6 179°; C5-C6-N7-C8 -7°; C6-N7-C9-C10 -159°; N7-C9-C10-C11 43° | 0.005
3: C1-C2-N4-C5 180°; C2-N4-C5-C6 178°; C5-C6-N7-C8 5°; C6-N7-C9-C10 -85°; N7-C9-C10-C11 -132° | 0.032
4: C1-C2-N4-C5 178°; C2-N4-C5-C6 -5°; C5-C6-N7-C8 -7°; C6-N7-C9-C10 -156°; N7-C9-C10-C11 -134° | 0.043

### NCc1cc(-c2ccco2)n[nH]1

1: H13-N1-C2-C3 73°; N1-C2-C3-C4 -152°; C4-C5-C6-C7 -177° | 0.000
2: H13-N1-C2-C3 -169°; N1-C2-C3-C4 -152°; C4-C5-C6-C7 3° | 0.069
3: H13-N1-C2-C3 -58°; N1-C2-C3-C4 -86°; C4-C5-C6-C7 -176° | 0.093
4: H13-N1-C2-C3 63°; N1-C2-C3-C4 29°; C4-C5-C6-C7 -178° | 0.111
5: H13-N1-C2-C3 -57°; N1-C2-C3-C4 -88°; C4-C5-C6-C7 4° | 0.159

### O=S(=O)(N[C@H]1CCCc2[nH]nnc21)[C@@H]1CCCCS1

1: O1-S2-N4-C5 -167°; S2-N4-C5-C6 91°; O1-S2-C14-C15 75°; S2 on C14 axial | 0.000
2: O1-S2-N4-C5 -164°; S2-N4-C5-C6 140°; O1-S2-C14-C15 75°; S2 on C14 equatorial | 0.063
3: O1-S2-N4-C5 -9°; S2-N4-C5-C6 71°; O1-S2-C14-C15 -167°; S2 on C14 axial | 0.080
4: O1-S2-N4-C5 -169°; S2-N4-C5-C6 105°; O1-S2-C14-C15 -61°; S2 on C14 equatorial | 0.091
5: O1-S2-N4-C5 -170°; S2-N4-C5-C6 141°; O1-S2-C14-C15 65° | 0.094

### OB(O)[C@H]1CCSC[C@H]2CCC[C@]21/C=C/c1cnco1

1: H21-O1-B2-O3 -179°; O1-B2-O3-H22 -2°; O1-B2-C4-C5 -59°; C12-C13-C14-C15 11°; C14-C15-C16-C17 -179° | 0.000
2: H21-O1-B2-O3 -179°; O1-B2-O3-H22 -2°; O1-B2-C4-C5 -55°; C12-C13-C14-C15 10°; C14-C15-C16-C17 -23° | 0.046
3: H21-O1-B2-O3 3°; O1-B2-O3-H22 -3°; O1-B2-C4-C5 -60°; C12-C13-C14-C15 13°; C14-C15-C16-C17 -177° | 0.085
4: H21-O1-B2-O3 -2°; O1-B2-O3-H22 2°; O1-B2-C4-C5 101°; C12-C13-C14-C15 -169°; C14-C15-C16-C17 177° | 0.133
5: H21-O1-B2-O3 -178°; O1-B2-O3-H22 -180°; O1-B2-C4-C5 -58°; C12-C13-C14-C15 11°; C14-C15-C16-C17 10° | 0.187

### OB(O)[C@H]1CCSC[C@H]2CCC[C@@]21/C=C/c1cnco1

1: H21-O1-B2-O3 2°; O1-B2-O3-H22 -180°; O1-B2-C4-C5 -31°; C12-C13-C14-C15 -9°; C14-C15-C16-C17 3° | 0.000
2: H21-O1-B2-O3 2°; O1-B2-O3-H22 178°; O1-B2-C4-C5 -27°; C12-C13-C14-C15 -5°; C14-C15-C16-C17 179° | 0.028
3: H21-O1-B2-O3 -2°; O1-B2-O3-H22 1°; O1-B2-C4-C5 172°; C12-C13-C14-C15 -128°; C14-C15-C16-C17 -179° | 0.097
4: H21-O1-B2-O3 2°; O1-B2-O3-H22 -1°; O1-B2-C4-C5 -40°; C12-C13-C14-C15 -6°; C14-C15-C16-C17 2° | 0.100

### OB(O)[C@H]1CCSC[C@@H]2CCC[C@]21/C=C\c1cnco1

1: H21-O1-B2-O3 179°; O1-B2-O3-H22 -1°; O1-B2-C4-C5 174°; C12-C13-C14-C15 5°; C14-C15-C16-C17 61° | 0.000
2: H21-O1-B2-O3 179°; O1-B2-O3-H22 -177°; O1-B2-C4-C5 -3°; C12-C13-C14-C15 0°; C14-C15-C16-C17 -93° | 0.166
3: H21-O1-B2-O3 179°; O1-B2-O3-H22 180°; O1-B2-C4-C5 -67°; C12-C13-C14-C15 59°; C14-C15-C16-C17 178° | 0.193
4: H21-O1-B2-O3 -1°; O1-B2-O3-H22 -2°; O1-B2-C4-C5 -21°; C12-C13-C14-C15 164°; C14-C15-C16-C17 -75° | 0.283